**Conformers (computed, isolated molecules, atoms numbered as in the SMILES, hydrogens last, ±0.4 kJ/mol)**

c1cc2c(s1)[C@@H](CC[C@@H]1CC[C@]34CCO[C@H]3NC[C@H]14)CC2

| conformer | shape | ΔE (kJ/mol) |
| --- | --- | --- |
| 1 | C4-C6-C7-C8 56°; C6-C7-C8-C9 -176°; C7-C8-C9-C10 -65° | 0.0 |
| 2 | C4-C6-C7-C8 -176°; C6-C7-C8-C9 -179°; C7-C8-C9-C10 -66° | 2.4 |
| 3 | C4-C6-C7-C8 -179°; C6-C7-C8-C9 57°; C7-C8-C9-C10 175° | 2.4 |
| 4 | C4-C6-C7-C8 54°; C6-C7-C8-C9 83°; C7-C8-C9-C10 178° | 7.3 |
| 5 | C4-C6-C7-C8 177°; C6-C7-C8-C9 177°; C7-C8-C9-C10 -179° | 9.0 |

c1cc2c(s1)[C@@H](Cc1cn[nH]c1)CC2

| conformer | shape | ΔE (kJ/mol) |
| --- | --- | --- |
| 1 | C4-C6-C7-C8 59°; C6-C7-C8-C9 101° | 0.0 |
| 2 | C4-C6-C7-C8 -67°; C6-C7-C8-C9 -71° | 4.7 |
| 3 | C4-C6-C7-C8 62°; C6-C7-C8-C9 106° | 5.7 |
| 4 | C4-C6-C7-C8 -68°; C6-C7-C8-C9 -76° | 6.2 |
| 5 | C4-C6-C7-C8 178°; C6-C7-C8-C9 -94° | 8.2 |

c1cc2c(s1)[C@@H]1OCCC[C@@H]1N2

| conformer | shape | ΔE (kJ/mol) |
| --- | --- | --- |
| 1 | C4 on C6 equatorial; N12 on C11 axial | 0.0 |
| 2 | C4 on C6 axial; N12 on C11 equatorial | 3.0 |
| 3 | C4 on C6 equatorial; N12 on C11 axial | 3.4 |
| 4 | differs in other angles | 10.5 |